Proton affinities, computed (isolated molecules, 298.15 K, machine-learned potential, ±0.4 kcal/mol):

ON1CCC(Cl)C1

| ion formed | atom | proton affinity (kcal/mol) |
| --- | --- | --- |
| O[NH+]1CCC(Cl)C1 | N | 214.6 |
| [OH2+]N1CCC(Cl)C1 | O | 189.9 |

ON1CCC(S)C1

| ion formed | atom | proton affinity (kcal/mol) |
| --- | --- | --- |
| O[NH+]1CCC(S)C1 | N | 217.8 |
| ON1CCC([SH2+])C1 | S | 197.9 |
| [OH2+]N1CCC(S)C1 | O | 195.6 |

ON1CCC(c2ccccc2)C1

| ion formed | atom | proton affinity (kcal/mol) |
| --- | --- | --- |
| O[NH+]1CCC(c2ccccc2)C1 | N | 221.7 |
| [OH2+]N1CCC(c2ccccc2)C1 | O | 195.0 |